# Calculated reaction enthalpies from bond strengths (gas phase, 298.15 K, bond dissociation enthalpies in kcal/mol, from a machine-learned potential, ±0.6 kcal/mol)

C=C(Br)C1CC1 + methane, C -> CC=C(Br)C1CC1 + hydrogen, [H][H]: ΔH 9.8 kcal/mol
  broken: C-H in C=C(Br)C1CC1 110.1, C-H in methane, C 104.7
  formed: C-C in CC=C(Br)C1CC1 100.9, H-H in hydrogen, [H][H] 104.1

C=C(C)C(=C[Si](C)(C)C)C1CC1 + chlorine, ClCl -> C=C(CCl)C(=C[Si](C)(C)C)C1CC1 + hydrogen chloride, Cl: ΔH -27.2 kcal/mol
  broken: C-H in C=C(C)C(=C[Si](C)(C)C)C1CC1 89.2, Cl-Cl in chlorine, ClCl 57.8
  formed: C-Cl in C=C(CCl)C(=C[Si](C)(C)C)C1CC1 71.2, H-Cl in hydrogen chloride, Cl 103.0

C=C(C)C(=Cc1ccc(N)cc1)C1CC1 + chloromethane, CCl -> methane, C + C=C(C)C(=Cc1ccc(N)cc1)C1(Cl)CC1: ΔH -4.5 kcal/mol
  broken: H-C in C=C(C)C(=Cc1ccc(N)cc1)C1CC1 94.5, C-Cl in chloromethane, CCl 83.6
  formed: H-C in methane, C 104.7, C-Cl in C=C(C)C(=Cc1ccc(N)cc1)C1(Cl)CC1 77.9